## Electron affinities of radicals, calculated (gas phase, 298.15 K, from a machine-learned potential, ±2 kJ/mol)

radical,anion,electron affinity (kJ/mol)
C=C(C)[CH]C(=O)CCO,C=C(C)[CH-]C(=O)CCO,214
C=C(C)CC(=O)[CH]CO,C=C(C)CC(=O)[CH-]CO,217
C=C(C)C(O)[CH]C(C)=O,C=C(C)C(O)[CH-]C(C)=O,227
[CH2]C(=O)CC(O)C(=C)C,C=C(C)C(O)CC([CH2-])=O,234
C=C(C)CC(=O)CC[O],C=C(C)CC(=O)CC[O-],238
C=C(C)[CH]C(=O)CC(O)CO,C=C(C)[CH-]C(=O)CC(O)CO,241
C=CC(O)[CH]C(=O)CC1CO1,C=CC(O)[CH-]C(=O)CC1CO1,243
C=C(C)[CH]C(=O)CC(O)c1ccc(C#N)cc1,C=C(C)[CH-]C(=O)CC(O)c1ccc(C#N)cc1,246
C=C(C)CC(=O)[CH]C(O)CO,C=C(C)CC(=O)[CH-]C(O)CO,249
C=CC(O)CC(=O)[CH]C1CO1,C=CC(O)CC(=O)[CH-]C1CO1,250
C=C(C)C([O])CC(C)=O,C=C(C)C([O-])CC(C)=O,253
C=C(C)C(O)CC(=O)[CH]c1ccc(C#N)cc1,C=C(C)C(O)CC(=O)[CH-]c1ccc(C#N)cc1,264
C=C(C)CC(=O)CC(O)C[O],C=C(C)CC(=O)CC(O)C[O-],269
C=C(C)CC(=O)[CH]C(O)c1ccc(C#N)cc1,C=C(C)CC(=O)[CH-]C(O)c1ccc(C#N)cc1,270
C=CC([O])CC(=O)CC1CO1,C=CC([O-])CC(=O)CC1CO1,271
C=C(C)C(O)[CH]C(=O)Cc1ccc(C#N)cc1,C=C(C)C(O)[CH-]C(=O)Cc1ccc(C#N)cc1,278
C=C(C)CC(=O)CC([O])CO,C=C(C)CC(=O)CC([O-])CO,292
C=C(C)C([O])CC(=O)Cc1ccc(C#N)cc1,C=C(C)C([O-])CC(=O)Cc1ccc(C#N)cc1,302
C=C(C)CC(=O)CC([O])c1ccc(C#N)cc1,C=C(C)CC(=O)CC([O-])c1ccc(C#N)cc1,307